Distorted molecules, calculated positions (Å), relaxed positions (Å), forces (kcal/mol/Å, ±0.2) and work on the way back, half of force times distance (kcal/mol). Atoms in the order of the SMILES, hydrogens last

CC(=O)O[C@H]1CC[C@H]1Br:

atom	x (Å)	y (Å)	z (Å)	x0 (Å)	y0 (Å)	z0 (Å)	Fx (kcal/mol/Å)	Fy (kcal/mol/Å)	Fz (kcal/mol/Å)	work (kcal/mol)
C1	-0.440	1.505	2.736	-0.498	1.393	2.743	-67.4	-113.2	73.7	8.6
C2	-0.562	0.311	1.844	-0.525	0.273	1.750	33.5	34.6	-105.7	4.9
O3	-0.646	-0.866	1.988	-0.592	-0.900	2.006	-7.3	3.5	29.8	0.0
O4	-0.423	0.760	0.413	-0.461	0.746	0.485	-29.7	-15.2	111.4	4.7
C5	-0.441	-0.362	-0.388	-0.426	-0.257	-0.511	52.9	187.4	-76.9	15.0
C6	-0.198	0.305	-1.810	-0.254	0.252	-1.940	-92.2	-37.8	-95.8	9.8
C7	0.654	-0.995	-2.197	0.628	-0.994	-2.203	-111.7	-32.9	53.4	1.3
C8	0.744	-1.039	-0.669	0.834	-1.128	-0.681	105.1	-89.5	-12.2	8.8
Br9	2.318	-0.164	-0.092	2.440	-0.221	-0.087	21.5	11.6	11.0	1.0
H10	-0.614	0.865	3.734	-0.554	0.986	3.745	14.1	50.3	-32.0	3.3
H11	0.440	2.020	2.742	0.420	1.963	2.617	54.1	22.6	-7.0	-0.7
H12	-1.285	2.128	2.612	-1.335	2.063	2.561	-17.3	16.6	-5.8	0.0
H13	-1.238	-0.903	-0.495	-1.286	-0.919	-0.399	-109.8	-69.2	8.3	3.6
H14	0.386	1.203	-1.983	0.344	1.160	-1.945	1.0	-0.3	21.4	0.4
H15	-1.204	0.423	-2.481	-1.151	0.390	-2.536	51.1	-1.1	36.1	0.4
H16	0.098	-2.000	-2.559	0.048	-1.835	-2.583	20.5	60.8	13.1	4.3
H17	1.484	-0.835	-2.728	1.519	-0.864	-2.807	73.3	9.5	-43.3	2.9
H18	0.818	-2.002	-0.278	0.848	-2.105	-0.214	8.3	-37.8	20.6	2.7

Sum of the work: 70.9 kcal/mol. Energy above the relaxed shape: 73.0 kcal/mol

CC(=O)Oc1ncccc1C(F)(F)F:

atom	x (Å)	y (Å)	z (Å)	x0 (Å)	y0 (Å)	z0 (Å)	Fx (kcal/mol/Å)	Fy (kcal/mol/Å)	Fz (kcal/mol/Å)	work (kcal/mol)
C1	2.473	-1.391	-1.932	2.484	-1.306	-1.950	43.2	140.3	-38.9	6.6
C2	1.514	-0.360	-1.399	1.531	-0.289	-1.411	-29.1	69.6	-33.9	2.4
O3	1.113	0.665	-1.959	1.123	0.687	-1.965	23.7	-44.2	3.3	-0.4
O4	1.105	-0.599	-0.169	1.140	-0.642	-0.140	-2.2	-49.7	38.9	1.6
C5	0.219	0.266	0.523	0.295	0.245	0.486	158.0	-20.3	-71.1	7.5
N6	0.869	1.259	0.976	0.845	1.315	1.015	-38.3	107.8	75.1	4.9
C7	0.035	2.213	1.690	0.036	2.161	1.662	10.3	-71.3	-43.9	2.5
C8	-1.338	1.953	1.774	-1.329	1.958	1.801	57.6	-36.0	-27.9	-0.2
C9	-1.831	0.774	1.198	-1.887	0.816	1.242	-58.8	17.2	19.4	2.4
C10	-1.019	-0.082	0.520	-1.062	-0.067	0.564	-139.9	-52.1	12.7	2.9
C11	-1.610	-1.394	-0.073	-1.600	-1.322	-0.058	6.9	57.3	29.2	2.3
F12	-1.116	-2.453	0.529	-1.107	-2.418	0.528	1.6	-14.1	-0.2	-0.2
F13	-1.347	-1.415	-1.347	-1.305	-1.404	-1.359	3.4	-16.1	-30.7	0.2
F14	-2.945	-1.399	0.078	-2.931	-1.383	0.050	6.9	-5.9	-0.4	0.0
H15	2.090	-2.288	-1.953	1.999	-2.279	-1.967	-46.1	-108.2	-2.4	1.6
H16	3.338	-1.340	-1.311	3.350	-1.376	-1.295	14.5	-5.7	11.9	0.3
H17	2.793	-1.013	-2.965	2.787	-1.018	-2.950	-13.6	-18.2	32.9	0.3
H18	0.519	3.066	2.114	0.511	3.035	2.085	5.3	5.2	1.5	-0.1
H19	-1.984	2.568	2.268	-1.936	2.673	2.335	-34.0	38.5	28.5	2.2
H20	-2.928	0.553	1.303	-2.944	0.612	1.325	30.7	5.8	-4.1	-0.1

Sum of the work: 36.7 kcal/mol. Energy above the relaxed shape: 36.3 kcal/mol

C#CCN(C(=O)O)c1ccccc1:

atom	x (Å)	y (Å)	z (Å)	x0 (Å)	y0 (Å)	z0 (Å)	Fx (kcal/mol/Å)	Fy (kcal/mol/Å)	Fz (kcal/mol/Å)	work (kcal/mol)
C1	-0.691	-3.655	-0.288	-0.708	-3.669	-0.289	-59.9	-78.9	34.9	1.0
C2	-0.070	-2.748	-0.683	-0.046	-2.742	-0.683	62.5	78.1	-33.1	1.0
C3	0.771	-1.615	-1.142	0.750	-1.604	-1.151	-25.1	-9.4	-17.6	0.3
N4	0.048	-0.352	-1.102	0.041	-0.331	-1.083	4.8	33.5	37.4	0.7
C5	-0.812	-0.046	-2.086	-0.818	-0.075	-2.112	-11.0	-73.8	-84.9	2.2
O6	-0.945	-0.778	-3.106	-0.926	-0.773	-3.095	11.2	34.4	49.0	0.5
O7	-1.570	1.024	-1.953	-1.547	1.044	-1.923	38.7	21.5	77.3	1.8
C8	0.161	0.479	0.080	0.161	0.466	0.089	8.5	-11.5	-17.6	0.0
C9	0.130	-0.127	1.328	0.116	-0.145	1.341	-6.2	-21.3	-12.1	0.2
C10	0.308	0.626	2.449	0.293	0.616	2.491	-0.2	-10.3	70.0	1.5
C11	0.504	2.000	2.410	0.500	1.986	2.401	2.5	-5.2	-6.6	0.1
C12	0.545	2.582	1.163	0.544	2.592	1.150	13.1	41.5	-21.0	0.3
C13	0.422	1.838	-0.022	0.388	1.838	-0.005	-11.3	-0.2	23.8	0.4
H14	-1.319	-4.456	0.059	-1.295	-4.486	0.048	8.3	8.0	-4.1	0.0
H15	1.043	-1.763	-2.185	1.036	-1.771	-2.187	0.4	-4.5	0.5	0.0
H16	1.671	-1.544	-0.560	1.651	-1.509	-0.550	5.8	4.3	8.3	0.1
H17	-2.100	1.072	-2.693	-2.116	1.096	-2.699	-38.4	-1.1	-58.5	0.5
H18	-0.059	-1.196	1.419	-0.066	-1.209	1.412	1.6	6.9	-2.3	0.0
H19	0.277	0.115	3.461	0.257	0.133	3.457	0.9	14.7	-32.5	0.2
H20	0.664	2.597	3.297	0.631	2.578	3.295	-2.4	-3.6	0.0	0.1
H21	0.757	3.685	1.096	0.715	3.656	1.069	-7.9	-29.6	-1.2	0.6
H22	0.421	2.309	-0.977	0.436	2.307	-0.975	4.2	6.6	-9.9	0.0

Sum of the work: 11.4 kcal/mol. Energy above the relaxed shape: 11.3 kcal/mol

O=C1N[C@H](C(F)F)[C@H]1F:

atom	x (Å)	y (Å)	z (Å)	x0 (Å)	y0 (Å)	z0 (Å)	Fx (kcal/mol/Å)	Fy (kcal/mol/Å)	Fz (kcal/mol/Å)	work (kcal/mol)
O1	2.361	1.670	0.644	2.338	1.619	0.536	49.7	30.0	-5.1	-1.1
C2	1.438	1.118	0.236	1.303	1.044	0.368	-155.0	-96.7	53.5	17.6
N3	0.419	0.098	1.022	0.568	0.169	1.127	331.7	63.5	232.4	39.2
C4	-0.521	0.017	0.207	-0.551	0.056	0.204	-108.0	3.9	-121.1	1.9
C5	-0.745	-1.437	-0.182	-0.838	-1.344	-0.272	-68.9	84.4	-110.5	12.1
F6	-1.160	-2.264	0.678	-1.210	-2.106	0.789	-21.9	-47.1	88.8	1.8
F7	0.353	-1.941	-0.720	0.278	-1.905	-0.798	25.4	-3.4	-18.6	-0.3
C8	0.260	0.958	-0.813	0.245	0.965	-0.762	-72.1	139.4	196.8	6.0
F9	-0.400	2.405	-0.833	-0.366	2.141	-1.076	33.1	-87.6	-14.4	13.9
H10	0.763	-0.230	2.041	0.738	-0.256	2.023	-49.6	11.5	-75.0	1.1
H11	-1.340	0.664	0.470	-1.474	0.521	0.552	-40.0	-14.9	-4.3	3.6
H12	-1.598	-1.276	-0.891	-1.630	-1.386	-1.019	18.0	-25.8	-13.9	2.0
H13	0.632	0.689	-1.608	0.597	0.480	-1.670	57.6	-57.0	-208.5	11.4

Sum of the work: 109.2 kcal/mol. Energy above the relaxed shape: 111.2 kcal/mol

C=C/C=C/P(=O)(O)O:

atom	x (Å)	y (Å)	z (Å)	x0 (Å)	y0 (Å)	z0 (Å)	Fx (kcal/mol/Å)	Fy (kcal/mol/Å)	Fz (kcal/mol/Å)	work (kcal/mol)
C1	-2.803	-0.807	1.329	-2.824	-0.778	1.330	-7.7	40.2	-54.2	0.6
C2	-2.096	-0.194	0.353	-2.097	-0.208	0.361	20.5	-26.3	23.1	0.3
C3	-0.615	-0.219	0.377	-0.645	-0.188	0.383	-26.6	15.5	-10.5	0.6
C4	0.097	0.407	-0.582	0.111	0.387	-0.565	20.4	-14.7	27.5	0.5
P5	1.866	0.375	-0.433	1.872	0.327	-0.437	-11.6	-81.0	14.6	1.9
O6	2.396	-0.369	0.720	2.393	-0.367	0.737	-7.1	10.5	-6.0	0.0
O7	2.239	1.826	-0.602	2.248	1.855	-0.612	-9.2	67.3	-5.6	1.0
O8	2.395	-0.234	-1.804	2.403	-0.287	-1.812	24.9	-73.3	-3.9	2.1
H9	-2.331	-1.237	2.137	-2.345	-1.251	2.177	19.1	-22.1	36.4	0.7
H10	-3.867	-0.740	1.282	-3.902	-0.783	1.298	-12.0	-5.6	5.1	0.4
H11	-2.581	0.262	-0.490	-2.588	0.265	-0.480	-3.0	4.7	-3.9	0.0
H12	-0.134	-0.701	1.232	-0.151	-0.668	1.221	0.3	3.4	-8.4	0.1
H13	-0.333	0.899	-1.423	-0.338	0.882	-1.417	-10.4	6.1	-9.4	-0.1
H14	3.149	2.053	-0.533	3.189	2.018	-0.500	24.6	4.8	2.0	0.4
H15	2.690	-1.225	-1.671	2.674	-1.201	-1.685	-22.1	70.6	-6.7	1.1

Sum of the work: 9.6 kcal/mol. Energy above the relaxed shape: 9.7 kcal/mol

Fc1ccc(N2C[C@H]2[C@H]2CO2)cc1:

atom	x (Å)	y (Å)	z (Å)	x0 (Å)	y0 (Å)	z0 (Å)	Fx (kcal/mol/Å)	Fy (kcal/mol/Å)	Fz (kcal/mol/Å)	work (kcal/mol)
F1	1.827	-2.534	3.632	1.822	-2.538	3.640	10.2	-14.2	15.2	0.1
C2	1.428	-1.737	2.662	1.387	-1.730	2.656	-28.5	29.3	-31.4	0.8
C3	0.890	-2.288	1.490	0.906	-2.298	1.488	16.0	-24.6	10.2	0.2
C4	0.431	-1.487	0.459	0.457	-1.463	0.475	16.0	41.2	20.9	0.9
C5	0.494	-0.081	0.590	0.486	-0.077	0.640	5.4	-20.7	52.0	1.2
N6	0.077	0.748	-0.437	0.089	0.747	-0.439	-6.6	13.9	-14.5	0.0
C7	-0.814	1.872	-0.149	-0.804	1.866	-0.178	2.1	-15.1	-23.9	0.4
C8	-1.293	0.644	-0.907	-1.293	0.649	-0.878	-6.1	4.7	52.5	0.8
C9	-1.542	0.615	-2.334	-1.536	0.610	-2.344	2.8	-5.2	-26.3	0.2
C10	-0.419	0.688	-3.265	-0.439	0.723	-3.297	-21.3	14.4	-46.7	1.2
O11	-1.025	-0.566	-2.998	-1.033	-0.549	-3.013	-4.0	-0.2	7.3	0.0
C12	0.958	0.451	1.829	0.979	0.468	1.822	-2.3	4.1	-24.6	0.1
C13	1.432	-0.348	2.855	1.435	-0.363	2.842	-14.5	-48.6	-47.6	0.7
H14	0.923	-3.386	1.387	0.891	-3.372	1.382	-4.2	16.3	1.1	0.2
H15	0.096	-1.844	-0.469	0.087	-1.873	-0.454	-10.9	-19.1	-22.4	0.2
H16	-1.150	2.010	0.865	-1.137	2.016	0.842	-2.4	-1.0	3.4	-0.1
H17	-0.604	2.757	-0.733	-0.593	2.762	-0.744	0.9	1.9	3.7	0.0
H18	-1.949	0.003	-0.289	-1.927	-0.007	-0.291	9.2	5.2	-9.9	0.1
H19	-2.536	0.908	-2.663	-2.532	0.900	-2.660	3.1	-0.8	-0.2	0.0
H20	-0.609	1.057	-4.319	-0.639	1.104	-4.290	6.1	-8.1	31.8	0.2
H21	0.565	0.829	-2.887	0.563	0.848	-2.910	13.8	0.3	7.0	-0.1
H22	0.996	1.524	1.953	1.014	1.541	1.945	-1.7	1.5	-0.9	0.0
H23	1.801	0.007	3.744	1.818	0.040	3.767	16.8	24.6	43.3	1.0

Sum of the work: 7.9 kcal/mol. Energy above the relaxed shape: 7.9 kcal/mol